Isomers of C7H11NO3 (computed, isolated molecules, 298.15 K, ±0.009 eV):

isomer	relative enthalpy (eV)
O=[N+]([O-])/C=C(\O)CC1CCC1	0.000
O=[N+]([O-])/C=C(/O)CC1CCC1	0.411